Conformers (calculated, isolated molecules, atoms numbered as in the SMILES, hydrogens last, machine-learned potential, ±0.1 kcal/mol):

COP(=O)(OC)O[C@@H]1CCC[C@@H](C(=O)O)C1:

conformer  shape                                                                                                                                ΔE (kcal/mol)
1          C1-O2-P3-O4 -50°; O2-P3-O5-C6 -173°; O2-P3-O7-C8 99°; P3-O7-C8-C9 -75°; C11-C12-C13-O14 110°; O7 on C8 axial; C13 on C12 equatorial  0.00
2          C1-O2-P3-O4 -44°; O2-P3-O5-C6 -171°; O2-P3-O7-C8 84°; P3-O7-C8-C9 -143°; C11-C12-C13-O14 96°; O7 on C8 axial; C13 on C12 equatorial  0.50
3          C1-O2-P3-O4 179°; O2-P3-O5-C6 -88°; O2-P3-O7-C8 175°; P3-O7-C8-C9 -93°; C11-C12-C13-O14 101°; O7 on C8 axial; C13 on C12 equatorial  1.01
4          C1-O2-P3-O4 178°; O2-P3-O5-C6 175°; O2-P3-O7-C8 -87°; P3-O7-C8-C9 -92°; C11-C12-C13-O14 109°; O7 on C8 axial; C13 on C12 equatorial  1.05
5          C1-O2-P3-O4 -45°; O2-P3-O5-C6 57°; O2-P3-O7-C8 95°; P3-O7-C8-C9 -74°; C11-C12-C13-O14 100°; O7 on C8 axial; C13 on C12 equatorial    1.22

COP(=O)(OC)O[C@@H]1CCC[C@H](C(=O)O)C1:

conformer  shape                                                                                                                                       ΔE (kcal/mol)
1          C1-O2-P3-O4 -53°; O2-P3-O5-C6 -51°; O2-P3-O7-C8 -157°; P3-O7-C8-C9 -147°; C11-C12-C13-O14 -99°; O7 on C8 equatorial; C13 on C12 equatorial  0.00
2          C1-O2-P3-O4 -180°; O2-P3-O5-C6 -177°; O2-P3-O7-C8 94°; P3-O7-C8-C9 -85°; C11-C12-C13-O14 -17°; O7 on C8 equatorial; C13 on C12 equatorial   0.03
3          C1-O2-P3-O4 43°; O2-P3-O5-C6 172°; O2-P3-O7-C8 -83°; P3-O7-C8-C9 -94°; C11-C12-C13-O14 116°; O7 on C8 equatorial; C13 on C12 equatorial     0.16
4          C1-O2-P3-O4 -179°; O2-P3-O5-C6 86°; O2-P3-O7-C8 -173°; P3-O7-C8-C9 -145°; C11-C12-C13-O14 106°; O7 on C8 equatorial; C13 on C12 equatorial  1.01
5          C1-O2-P3-O4 45°; O2-P3-O5-C6 -50°; O2-P3-O7-C8 -166°; P3-O7-C8-C9 -144°; C11-C12-C13-O14 -17°; O7 on C8 equatorial; C13 on C12 equatorial   1.31

CC(=O)[C@@H]1CCC[C@H](S(C)(=O)=O)C1:

conformer  shape                                                                           ΔE (kcal/mol)
1          C1-C2-C4-C5 -55°; C7-C8-S9-C10 178°; C2 on C4 equatorial; S9 on C8 equatorial   0.00
2          C1-C2-C4-C5 -145°; C7-C8-S9-C10 -63°; C2 on C4 equatorial; S9 on C8 equatorial  0.05
3          C1-C2-C4-C5 -179°; C7-C8-S9-C10 62°; C2 on C4 equatorial; S9 on C8 equatorial   0.15
4          C1-C2-C4-C5 -87°; C7-C8-S9-C10 65°; C2 on C4 equatorial; S9 on C8 equatorial    0.64
5          C1-C2-C4-C5 44°; C7-C8-S9-C10 174°; C2 on C4 equatorial; S9 on C8 equatorial    0.69

OCC[C@@H]1O[C@@H]1c1ccc(C(F)(F)F)cc1:

conformer  shape                                                                                                                       ΔE (kcal/mol)
1          H17-O1-C2-C3 -53°; O1-C2-C3-C4 71°; C2-C3-C4-O5 -58°; O5-C6-C7-C8 -7°; C9-C10-C11-F12 116°; hydrogen bond O1-H···O5 2.08 Å  0.00
2          H17-O1-C2-C3 -58°; O1-C2-C3-C4 -58°; C2-C3-C4-O5 168°; O5-C6-C7-C8 4°; C9-C10-C11-F12 157°                                  0.49
3          H17-O1-C2-C3 174°; O1-C2-C3-C4 -64°; C2-C3-C4-O5 -72°; O5-C6-C7-C8 2°; C9-C10-C11-F12 -130°                                 0.84
4          H17-O1-C2-C3 -180°; O1-C2-C3-C4 60°; C2-C3-C4-O5 159°; O5-C6-C7-C8 2°; C9-C10-C11-F12 158°                                  1.10
5          H17-O1-C2-C3 71°; O1-C2-C3-C4 60°; C2-C3-C4-O5 161°; O5-C6-C7-C8 -177°; C9-C10-C11-F12 164°                                 1.49

OCC[C@@H]1O[C@H]1c1ccc(C(F)(F)F)cc1:

conformer  shape                                                                                                                        ΔE (kcal/mol)
1          H17-O1-C2-C3 57°; O1-C2-C3-C4 -69°; C2-C3-C4-O5 31°; O5-C6-C7-C8 -162°; C9-C10-C11-F12 135°; hydrogen bond O1-H···O5 2.06 Å  0.00
2          H17-O1-C2-C3 -44°; O1-C2-C3-C4 71°; C2-C3-C4-O5 -64°; O5-C6-C7-C8 -164°; C9-C10-C11-F12 56°; hydrogen bond O1-H···O5 2.10 Å  0.21
3          H17-O1-C2-C3 180°; O1-C2-C3-C4 -62°; C2-C3-C4-O5 161°; O5-C6-C7-C8 -167°; C9-C10-C11-F12 126°                                0.85
4          H17-O1-C2-C3 180°; O1-C2-C3-C4 -63°; C2-C3-C4-O5 159°; O5-C6-C7-C8 -171°; C9-C10-C11-F12 -176°                               0.86
5          H17-O1-C2-C3 176°; O1-C2-C3-C4 75°; C2-C3-C4-O5 48°; O5-C6-C7-C8 -168°; C9-C10-C11-F12 62°                                   1.03

Cc1cccc(/C=C/CN(C)C)c1:

conformer  shape                                                    ΔE (kcal/mol)
1          C5-C6-C7-C8 172°; C7-C8-C9-N10 127°; C8-C9-N10-C11 171°  0.00
2          C5-C6-C7-C8 2°; C7-C8-C9-N10 -125°; C8-C9-N10-C11 68°    0.02
3          C5-C6-C7-C8 -13°; C7-C8-C9-N10 126°; C8-C9-N10-C11 172°  0.05
4          C5-C6-C7-C8 169°; C7-C8-C9-N10 -16°; C8-C9-N10-C11 164°  0.99
5          C5-C6-C7-C8 -15°; C7-C8-C9-N10 110°; C8-C9-N10-C11 -63°  1.55